Effects of one substituent, computed (isolated molecules, 298.15 K, machine-learned potential, ±2 kJ/mol):

**Bond dissociation enthalpy**

substituent	molecule	product	bond dissociation enthalpy (kJ/mol)
diazomethyl	[N-]=[N+]=CCC(O)CC(=O)O	[N-]=[N+]=C[CH]C(O)CC(=O)O + [H]	318
vinyl	C=CCC(O)CC(=O)O	C=C[CH]C(O)CC(=O)O + [H]	366
phenyl	O=C(O)CC(O)Cc1ccccc1	O=C(O)CC(O)[CH]c1ccccc1 + [H]	377
ethynyl	C#CCC(O)CC(=O)O	C#C[CH]C(O)CC(=O)O + [H]	380
formyl	O=CCC(O)CC(=O)O	O=C[CH]C(O)CC(=O)O + [H]	385
dimethylamino	CN(C)CC(O)CC(=O)O	CN(C)[CH]C(O)CC(=O)O + [H]	396
methylthio	CSCC(O)CC(=O)O	CS[CH]C(O)CC(=O)O + [H]	396
cyano	N#CCC(O)CC(=O)O	N#C[CH]C(O)CC(=O)O + [H]	396
acetyl	CC(=O)CC(O)CC(=O)O	CC(=O)[CH]C(O)CC(=O)O + [H]	397
azidocarbonyl	[N-]=[N+]=NC(=O)CC(O)CC(=O)O	[N-]=[N+]=NC(=O)[CH]C(O)CC(=O)O + [H]	397
amino	NCC(O)CC(=O)O	N[CH]C(O)CC(=O)O + [H]	397
hydroxy	O=C(O)CC(O)CO	O=C(O)CC(O)[CH]O + [H]	398
mercapto	O=C(O)CC(O)CS	O=C(O)CC(O)[CH]S + [H]	399
carboxy	O=C(O)CC(O)CC(=O)O	O=C(O)[CH]C(O)CC(=O)O + [H]	400
methoxy	COCC(O)CC(=O)O	CO[CH]C(O)CC(=O)O + [H]	405
methoxycarbonyl	COC(=O)CC(O)CC(=O)O	COC(=O)[CH]C(O)CC(=O)O + [H]	406
carbamoyl	NC(=O)CC(O)CC(=O)O	NC(=O)[CH]C(O)CC(=O)O + [H]	408
acetamido	CC(=O)NCC(O)CC(=O)O	CC(=O)N[CH]C(O)CC(=O)O + [H]	408
chloro	O=C(O)CC(O)CCl	O=C(O)CC(O)[CH]Cl + [H]	410
nitro	O=C(O)CC(O)C[N+](=O)[O-]	O=C(O)CC(O)[CH][N+](=O)[O-] + [H]	411
cyclopropyl	O=C(O)CC(O)CC1CC1	O=C(O)CC(O)[CH]C1CC1 + [H]	412
isopropyl	CC(C)CC(O)CC(=O)O	CC(C)[CH]C(O)CC(=O)O + [H]	414
dimethylphosphoryl	CP(C)(=O)CC(O)CC(=O)O	CP(C)(=O)[CH]C(O)CC(=O)O + [H]	416
acetoxy	CC(=O)OCC(O)CC(=O)O	CC(=O)O[CH]C(O)CC(=O)O + [H]	416
tert-butyl	CC(C)(C)CC(O)CC(=O)O	CC(C)(C)[CH]C(O)CC(=O)O + [H]	417
bromo	O=C(O)CC(O)CBr	O=C(O)CC(O)[CH]Br + [H]	419
methyl	CCC(O)CC(=O)O	C[CH]C(O)CC(=O)O + [H]	419
benzyl	O=C(O)CC(O)CCc1ccccc1	O=C(O)CC(O)[CH]Cc1ccccc1 + [H]	421
ethyl	CCCC(O)CC(=O)O	CC[CH]C(O)CC(=O)O + [H]	422
aminomethyl	NCCC(O)CC(=O)O	NC[CH]C(O)CC(=O)O + [H]	423
fluoro	O=C(O)CC(O)CF	O=C(O)CC(O)[CH]F + [H]	424
hydroxymethyl	O=C(O)CC(O)CCO	O=C(O)CC(O)[CH]CO + [H]	426
methylsulfonyl	CS(=O)(=O)CC(O)CC(=O)O	CS(=O)(=O)[CH]C(O)CC(=O)O + [H]	429
trifluoromethyl	O=C(O)CC(O)CC(F)(F)F	O=C(O)CC(O)[CH]C(F)(F)F + [H]	430
H	CC(O)CC(=O)O	[CH2]C(O)CC(=O)O + [H]	431

**Proton affinity**

substituent	molecule	product	proton affinity (kJ/mol)
bromo	O=C(CBr)NC[SiH3]	[OH+]=C(CBr)NC[SiH3]	873
mercapto	O=C(CS)NC[SiH3]	[OH+]=C(CS)NC[SiH3]	891
H	CC(=O)NC[SiH3]	CC(=[OH+])NC[SiH3]	898
formyl	O=CCC(=O)NC[SiH3]	O=CCC(=[OH+])NC[SiH3]	900
2-thienyl	O=C(Cc1cccs1)NC[SiH3]	[OH+]=C(Cc1cccs1)NC[SiH3]	910
acetoxy	CC(=O)OCC(=O)NC[SiH3]	CC(=O)OCC(=[OH+])NC[SiH3]	911

substituent	molecule	product	proton affinity (kJ/mol)
fluoro	C=CCNC(=O)OCF	C=CCNC(=O)[OH+]CF	739
hydroxy	C=CCNC(=O)OCO	C=CCNC(=O)[OH+]CO	757
H	C=CCNC(=O)OC	C=CCNC(=O)[OH+]C	758
methylsulfonyl	C=CCNC(=O)OCS(C)(=O)=O	C=CCNC(=O)[OH+]CS(C)(=O)=O	760
ethynyl	C#CCOC(=O)NCC=C	C#CC[OH+]C(=O)NCC=C	760
mercapto	C=CCNC(=O)OCS	C=CCNC(=O)[OH+]CS	769
methyl	C=CCNC(=O)OCC	C=CCNC(=O)[OH+]CC	771
methylthio	C=CCNC(=O)OCSC	C=CCNC(=O)[OH+]CSC	776
ethyl	C=CCNC(=O)OCCC	C=CCNC(=O)[OH+]CCC	777
vinyl	C=CCNC(=O)OCC=C	C=CCNC(=O)[OH+]CC=C	778
carboxy	C=CCNC(=O)OCC(=O)O	C=CCNC(=O)[OH+]CC(=O)O	778
formyl	C=CCNC(=O)OCC=O	C=CCNC(=O)[OH+]CC=O	779
isopropyl	C=CCNC(=O)OCC(C)C	C=CCNC(=O)[OH+]CC(C)C	780
tert-butyl	C=CCNC(=O)OCC(C)(C)C	C=CCNC(=O)[OH+]CC(C)(C)C	783
phenyl	C=CCNC(=O)OCc1ccccc1	C=CCNC(=O)[OH+]Cc1ccccc1	785
cyclopropyl	C=CCNC(=O)OCC1CC1	C=CCNC(=O)[OH+]CC1CC1	788
hydroxymethyl	C=CCNC(=O)OCCO	C=CCNC(=O)[OH+]CCO	793
methoxycarbonyl	C=CCNC(=O)OCC(=O)OC	C=CCNC(=O)[OH+]CC(=O)OC	797
benzyl	C=CCNC(=O)OCCc1ccccc1	C=CCNC(=O)[OH+]CCc1ccccc1	803